Computed reaction enthalpies from bond strengths (gas phase, 298.15 K, bond dissociation enthalpies in kJ/mol, ±2 kJ/mol)

C#CCNC(=O)CC(F)F + hydrogen bromide (Br) → C#CCBr + NC(=O)CC(F)F: ΔH 5 kJ/mol
  broken: C-N in C#CCNC(=O)CC(F)F 350, Br-H in hydrogen bromide (Br) 365
  formed: C-Br in C#CCBr 237, N-H in NC(=O)CC(F)F 473